## Reaction thermochemistry (calculated, isolated molecules, 298.15 K, from a machine-learned potential, ±0.7 kcal/mol)

reaction: heat of reaction (kcal/mol), Gibbs energy of reaction (kcal/mol)
CSC1CCN(C(=O)O)CC1 + hydrogen peroxide (OO) → CS(=O)C1CCN(C(=O)O)CC1 + water (O): -52.0, -50.4
CSC1CCN(C(=O)O)CC1 + methanol (CO) → COC(=O)N1CCC(SC)CC1 + water (O): -4.0, -2.8
CSC1CCN(C(=O)O)CC1 + chlorine (ClCl) → O=C(O)N1CCC(SCCl)CC1 + hydrogen chloride (Cl): -27.8, -26.6
CSC1CCN(C(=O)O)CC1 + chlorine (ClCl) → CSC1(Cl)CCN(C(=O)O)CC1 + hydrogen chloride (Cl): -27.2, -26.2
CSC1CCN(C(C)(C)C)CC1 + chlorine (ClCl) → CSC1CCN(C(C)(C)C)C(Cl)C1 + hydrogen chloride (Cl): -38.2, -37.4
CSC1CCN(C(C)(C)C)CC1 + methane (C) → ethane (CC) + CSC1CCN(C(C)C)CC1: 2.5, 0.9
CSC1CCN(C(C)(C)C)CC1 + chlorine (ClCl) → CC(C)(C)N1CCC(SCCl)CC1 + hydrogen chloride (Cl): -28.9, -27.9
CSC1CCN(C(C)(C)C)CC1 + hydrogen peroxide (OO) → CS(=O)C1CCN(C(C)(C)C)CC1 + water (O): -53.4, -51.9
CSC1CCN(C(C)=O)CC1 + chlorine (ClCl) → CSC1(Cl)CCN(C(C)=O)CC1 + hydrogen chloride (Cl): -31.8, -30.5
CSC1CCN(C(C)=O)CC1 + hydrogen peroxide (OO) → CC(=O)N1CCC(S(C)=O)CC1 + water (O): -52.3, -50.6
CSC1CCN(C(C)=O)CC1 + chlorine (ClCl) → CSC1CCN(C(=O)CCl)CC1 + hydrogen chloride (Cl): -25.2, -24.4
CSC1CCN(C(C)=O)CC1 + methane (C) → ethane (CC) + CSC1CCN(C=O)CC1: 6.4, 5.4
CSC1CCN(C(N)=O)CC1 + hydrogen peroxide (OO) → CS(=O)C1CCN(C(N)=O)CC1 + water (O): -51.7, -49.7
CSC1CCN(C(N)=O)CC1 + chlorine (ClCl) → CSC1CCN(C(N)=O)CC1Cl + hydrogen chloride (Cl): -30.2, -29.2
CSC1CCN(C(N)=O)CC1 + chlorine (ClCl) → NC(=O)N1CCC(SCCl)CC1 + hydrogen chloride (Cl): -28.1, -26.8
CSC1CCN(C(N)=O)CC1 + water (O) → CSC1CCN(C(=O)O)CC1 + ammonia (N): -2.1, -1.9
CSC1CCN(CO)CC1 + chlorine (ClCl) → CSC1CCN(C(O)Cl)CC1 + hydrogen chloride (Cl): -36.2, -35.5
CSC1CCN(CO)CC1 + hydrogen peroxide (OO) → CS(=O)C1CCN(CO)CC1 + water (O): -52.4, -50.7
CSC1CCN(CO)CC1 → CSC1CCN(C=O)CC1 + hydrogen ([H][H]): 1.5, -7.2
CSC1CCN(CO)CC1 + chlorine (ClCl) → CSC1CCN(CO)C(Cl)C1 + hydrogen chloride (Cl): -37.4, -36.5
CSC1CCN(Cc2ccccc2)CC1 + chlorine (ClCl) → CSC1CCN(Cc2ccc(Cl)cc2)CC1 + hydrogen chloride (Cl): -29.6, -28.9
CSC1CCN(Cc2ccccc2)CC1 + chlorine (ClCl) → CSC1CCN(Cc2ccccc2Cl)CC1 + hydrogen chloride (Cl): -28.8, -28.0
CSC1CCN(Cc2ccccc2)CC1 + methane (C) → CSC1CCN(C)CC1 + toluene (Cc1ccccc1): 4.3, 1.1
CSC1CCN(Cc2ccccc2)CC1 + nitric acid (O[N+](=O)[O-]) → CSC1CCN(Cc2ccc([N+](=O)[O-])cc2)CC1 + water (O): -31.0, -29.3
CSC1CCN(N(C)C)CC1 + chlorine (ClCl) → CSC1(Cl)CCN(N(C)C)CC1 + hydrogen chloride (Cl): -31.8, -30.7
CSC1CCN(N(C)C)CC1 + chlorine (ClCl) → CSC1CCN(N(C)C)CC1Cl + hydrogen chloride (Cl): -30.0, -29.2
CSC1CCN(N(C)C)CC1 + hydrogen peroxide (OO) → CN(C)N1CCC(S(C)=O)CC1 + water (O): -52.5, -50.9
CSC1CCN(N)CC1 + chlorine (ClCl) → NN1CCC(SCCl)CC1 + hydrogen chloride (Cl): -23.9, -23.3
CSC1CCN(N)CC1 + chlorine (ClCl) → CSC1CCN(N)C(Cl)C1 + hydrogen chloride (Cl): -36.5, -35.8
CSC1CCN(N)CC1 + hydrogen peroxide (OO) → CS(=O)C1CCN(N)CC1 + water (O): -52.4, -50.8
CSC1CCN(O)CC1 + chlorine (ClCl) → CSC1CCN(O)C(Cl)C1 + hydrogen chloride (Cl): -33.7, -33.1
CSC1CCN(O)CC1 + chlorine (ClCl) → CSC1CCN(O)CC1Cl + hydrogen chloride (Cl): -30.4, -29.9
CSC1CCN(O)CC1 + hydrogen peroxide (OO) → CS(=O)C1CCN(O)CC1 + water (O): -53.1, -51.6
CSC1CCN(S(C)(=O)=O)CC1 + hydrogen peroxide (OO) → CS(=O)C1CCN(S(C)(=O)=O)CC1 + water (O): -51.9, -50.3
CSC1CCN(S(C)(=O)=O)CC1 + chlorine (ClCl) → CSC1(Cl)CCN(S(C)(=O)=O)CC1 + hydrogen chloride (Cl): -31.8, -30.7
CSC1CCN(S(C)(=O)=O)CC1 + chlorine (ClCl) → CSC1CCN(S(C)(=O)=O)CC1Cl + hydrogen chloride (Cl): -29.3, -28.6
CSC1CCN(SC)CC1 + hydrogen peroxide (OO) → CSN1CCC(S(C)=O)CC1 + water (O): -53.3, -51.4
CSC1CCN(SC)CC1 + chlorine (ClCl) → CSN1CCC(SCCl)CC1 + hydrogen chloride (Cl): -27.8, -26.8
CSC1CCN(SC)CC1 + chlorine (ClCl) → CSC1CCN(SC)CC1Cl + hydrogen chloride (Cl): -29.6, -28.4
CSC1CCN([N+](=O)[O-])CC1 + chlorine (ClCl) → CSC1(Cl)CCN([N+](=O)[O-])CC1 + hydrogen chloride (Cl): -31.8, -30.6
CSC1CCN([N+](=O)[O-])CC1 + hydrogen peroxide (OO) → CS(=O)C1CCN([N+](=O)[O-])CC1 + water (O): -51.8, -50.1
CSC1CCN([N+](=O)[O-])CC1 + chlorine (ClCl) → CSC1CCN([N+](=O)[O-])CC1Cl + hydrogen chloride (Cl): -28.7, -27.9